Heats of reaction (computed, isolated molecules, 298.15 K, ±0.5 to 1.3 kcal/mol)

reaction: heat of reaction (kcal/mol)
CSc1cccc(Cl)n1 + OO = CS(=O)c1cccc(Cl)n1 + O: -48.2
CSc1cccc(Cl)n1 + ClCl = ClCSc1cccc(Cl)n1 + Cl: -25.6
CSc1cccc(Cl)n1 + ClCl = CSc1ccc(Cl)c(Cl)n1 + Cl: -26.3
CSc1cccc(Cl)n1 + O[N+](=O)[O-] = CSc1ccc([N+](=O)[O-])c(Cl)n1 + O: -22.2
COC(=O)C(C)=NO + C = CC=NO + COC(C)=O: 2.2
COC(=O)C(C)=NO + ClCl = CC(=NO)C(=O)OCCl + Cl: -27.9
COC(=O)C(C)=NO + O = CC(=NO)C(=O)O + CO: 3.4
COC(=O)C(C)=NO + [H][H] = COC(=O)C(C)NO: -15.1
CCCNCNC(C)=O + ClCl = CCCNCNC(=O)CCl + Cl: -28.6
CCCNCNC(C)=O + C = CC + CCCNCNC=O: 8.8
CCCNCNC(C)=O + ClCl = CC(=O)NCNCC(C)Cl + Cl: -34.0
CCCNCNC(C)=O + O = CC(=O)O + CCCNCN: 5.2
O=S(=O)(Nc1ccc2ncnnc2c1)c1nccc2ncncc12 + ClCl = O=S(=O)(Nc1cc(Cl)c2ncnnc2c1)c1nccc2ncncc12 + Cl: -26.2
O=S(=O)(Nc1ccc2ncnnc2c1)c1nccc2ncncc12 + O[N+](=O)[O-] = O=[N+]([O-])c1cc(NS(=O)(=O)c2nccc3ncncc23)cc2nncnc12 + O: -21.0
O=S(=O)(Nc1ccc2ncnnc2c1)c1nccc2ncncc12 + O[N+](=O)[O-] = O=[N+]([O-])c1cc2ncncc2c(S(=O)(=O)Nc2ccc3ncnnc3c2)n1 + O: -26.2
O=S(=O)(Nc1ccc2ncnnc2c1)c1nccc2ncncc12 + ClCl = O=S(=O)(Nc1ccc2nc(Cl)nnc2c1)c1nccc2ncncc12 + Cl: -28.5
CN(C)c1cccnc1P(=O)(O)O + O[N+](=O)[O-] = CN(C)c1ccc([N+](=O)[O-])nc1P(=O)(O)O + O: -27.7
CN(C)c1cccnc1P(=O)(O)O + ClCl = CN(C)c1cc(Cl)cnc1P(=O)(O)O + Cl: -28.0
CN(C)c1cccnc1P(=O)(O)O + ClCl = CN(CCl)c1cccnc1P(=O)(O)O + Cl: -33.7
CN(C)c1cccnc1P(=O)(O)O + O[N+](=O)[O-] = CN(C)c1c([N+](=O)[O-])ccnc1P(=O)(O)O + O: -22.1